**Computed bond strengths (isolated molecules, 298.15 K, ±2 kJ/mol)**

**C#Cc1cc(CC)nc(C(=O)O)n1**

bond	radicals formed	bond dissociation enthalpy (kJ/mol)
C-C	C#Cc1cc([CH2])nc(C(=O)O)n1 + methyl radical ([CH3])	337.5
C-H	C#Cc1cc([CH]C)nc(C(=O)O)n1 + hydrogen atom ([H])	379.6
C-C	C#Cc1cc(CC)n[c]n1 + O=[C]O	414.2
C-C	C#Cc1c[c]nc(C(=O)O)n1 + ethyl radical ([CH2]C)	424.5
C-H	C#Cc1cc(C[CH2])nc(C(=O)O)n1 + hydrogen atom ([H])	427.7
C-O	C#Cc1cc(CC)nc([C]=O)n1 + hydroxyl radical ([OH])	460.8
O-H	C#Cc1cc(CC)nc(C([O])=O)n1 + hydrogen atom ([H])	462.7
C-H	C#Cc1[c]c(CC)nc(C(=O)O)n1 + hydrogen atom ([H])	483.4
C-C	[C]#C + CCc1c[c]nc(C(=O)O)n1	557.1
C-H	[C]#Cc1cc(CC)nc(C(=O)O)n1 + hydrogen atom ([H])	561.8

**C#Cc1cc(CN)nc(C(C)C)n1**

bond	radicals formed	bond dissociation enthalpy (kJ/mol)
C-H	C#Cc1cc([CH]N)nc(C(C)C)n1 + hydrogen atom ([H])	314.0
C-N	C#Cc1cc([CH2])nc(C(C)C)n1 + amino radical ([NH2])	317.4
C-C	C#Cc1cc(CN)nc([CH]C)n1 + methyl radical ([CH3])	326.5
C-H	C#Cc1cc(CN)nc([C](C)C)n1 + hydrogen atom ([H])	360.4
C-C	C#Cc1c[c]nc(C(C)C)n1 + [CH2]N	386.2
N-H	C#Cc1cc(C[NH])nc(C(C)C)n1 + hydrogen atom ([H])	416.9
C-C	C#Cc1cc(CN)n[c]n1 + isopropyl radical (C[CH]C)	420.3
C-H	C#Cc1cc(CN)nc(C([CH2])C)n1 + hydrogen atom ([H])	428.7
C-H	C#Cc1[c]c(CN)nc(C(C)C)n1 + hydrogen atom ([H])	481.0
C-C	[C]#C + CC(C)c1n[c]cc(CN)n1	551.2
C-H	[C]#Cc1cc(CN)nc(C(C)C)n1 + hydrogen atom ([H])	558.9

**C#Cc1cc(CO)nc(C(N)=O)n1**

bond	radicals formed	bond dissociation enthalpy (kJ/mol)
C-H	C#Cc1cc([CH]O)nc(C(N)=O)n1 + hydrogen atom ([H])	326.2
C-O	C#Cc1cc([CH2])nc(C(N)=O)n1 + hydroxyl radical ([OH])	357.8
C-C	C#Cc1cc(CO)n[c]n1 + N[C]=O	407.6
C-C	C#Cc1c[c]nc(C(N)=O)n1 + [CH2]O	412.2
C-N	C#Cc1cc(CO)nc([C]=O)n1 + amino radical ([NH2])	432.5
O-H	C#Cc1cc(C[O])nc(C(N)=O)n1 + hydrogen atom ([H])	446.7
C-H	C#Cc1[c]c(CO)nc(C(N)=O)n1 + hydrogen atom ([H])	483.9
N-H	C#Cc1cc(CO)nc(C([NH])=O)n1 + hydrogen atom ([H])	487.3
C-C	[C]#C + NC(=O)c1n[c]cc(CO)n1	558.8
C-H	[C]#Cc1cc(CO)nc(C(N)=O)n1 + hydrogen atom ([H])	561.5

**C#Cc1cc(Cc2ccccc2)nc(C(C)C)n1**

bond	radicals formed	bond dissociation enthalpy (kJ/mol)
C-C	C#Cc1cc(Cc2ccccc2)nc([CH]C)n1 + methyl radical ([CH3])	327.4
C-H	C#Cc1cc([CH]c2ccccc2)nc(C(C)C)n1 + hydrogen atom ([H])	344.0
C-H	C#Cc1cc(Cc2ccccc2)nc([C](C)C)n1 + hydrogen atom ([H])	360.2
C-C	C#Cc1c[c]nc(C(C)C)n1 + benzyl radical ([CH2]c1ccccc1)	367.5
C-C	C#Cc1cc([CH2])nc(C(C)C)n1 + phenyl radical ([c]1ccccc1)	390.4
C-C	C#Cc1cc(Cc2ccccc2)n[c]n1 + isopropyl radical (C[CH]C)	420.6
C-H	C#Cc1cc(Cc2ccccc2)nc(C([CH2])C)n1 + hydrogen atom ([H])	428.0
C-H	C#Cc1cc(Cc2c[c]ccc2)nc(C(C)C)n1 + hydrogen atom ([H])	471.5
C-H	C#Cc1cc(Cc2[c]cccc2)nc(C(C)C)n1 + hydrogen atom ([H])	471.9
C-H	C#Cc1cc(Cc2cc[c]cc2)nc(C(C)C)n1 + hydrogen atom ([H])	472.7
C-H	C#Cc1[c]c(Cc2ccccc2)nc(C(C)C)n1 + hydrogen atom ([H])	483.1
C-C	[C]#C + CC(C)c1n[c]cc(Cc2ccccc2)n1	552.0
C-H	[C]#Cc1cc(Cc2ccccc2)nc(C(C)C)n1 + hydrogen atom ([H])	559.1

**C#Cc1cc(Cc2ccccc2)ncn1**

bond	radicals formed	bond dissociation enthalpy (kJ/mol)
C-H	C#Cc1cc([CH]c2ccccc2)ncn1 + hydrogen atom ([H])	343.0
C-C	C#Cc1c[c]ncn1 + benzyl radical ([CH2]c1ccccc1)	368.3
C-C	C#Cc1cc([CH2])ncn1 + phenyl radical ([c]1ccccc1)	388.8
C-H	C#Cc1cc(Cc2ccccc2)n[c]n1 + hydrogen atom ([H])	452.6
C-H	C#Cc1cc(Cc2[c]cccc2)ncn1 + hydrogen atom ([H])	470.9
C-H	C#Cc1cc(Cc2c[c]ccc2)ncn1 + hydrogen atom ([H])	471.2
C-H	C#Cc1cc(Cc2cc[c]cc2)ncn1 + hydrogen atom ([H])	472.5
C-H	C#Cc1[c]c(Cc2ccccc2)ncn1 + hydrogen atom ([H])	479.8
C-C	[C]#C + [c]1cc(Cc2ccccc2)ncn1	551.7
C-H	[C]#Cc1cc(Cc2ccccc2)ncn1 + hydrogen atom ([H])	559.7

**C#Cc1cc(NC(C)=O)nc(F)n1**

bond	radicals formed	bond dissociation enthalpy (kJ/mol)
C-C	C#Cc1cc(N[C]=O)nc(F)n1 + methyl radical ([CH3])	376.5
C-N	C#Cc1cc([NH])nc(F)n1 + acetyl radical (C[C]=O)	384.8
C-H	C#Cc1cc(NC([CH2])=O)nc(F)n1 + hydrogen atom ([H])	410.0
N-H	C#Cc1cc([N]C(C)=O)nc(F)n1 + hydrogen atom ([H])	450.4
C-N	C#Cc1c[c]nc(F)n1 + CC([NH])=O	475.3
C-H	C#Cc1[c]c(NC(C)=O)nc(F)n1 + hydrogen atom ([H])	490.1
C-F	C#Cc1cc(NC(C)=O)n[c]n1 + fluorine atom ([F])	541.2
C-C	[C]#C + CC(=O)Nc1c[c]nc(F)n1	560.0
C-H	[C]#Cc1cc(NC(C)=O)nc(F)n1 + hydrogen atom ([H])	560.7

**C#Cc1cc(OC(C)=O)nc(C#C)n1**

bond	radicals formed	bond dissociation enthalpy (kJ/mol)
C-O	C#Cc1cc([O])nc(C#C)n1 + acetyl radical (C[C]=O)	362.8
C-C	C#Cc1cc(O[C]=O)nc(C#C)n1 + methyl radical ([CH3])	389.0
C-O	C#Cc1c[c]nc(C#C)n1 + CC([O])=O	411.3
C-H	C#Cc1cc(OC([CH2])=O)nc(C#C)n1 + hydrogen atom ([H])	412.1
C-H	C#Cc1[c]c(OC(C)=O)nc(C#C)n1 + hydrogen atom ([H])	482.9
C-C	[C]#C + C#Cc1n[c]cc(OC(C)=O)n1	556.5
C-C	C#Cc1cc(OC(C)=O)n[c]n1 + [C]#C	557.0
C-H	[C]#Cc1cc(OC(C)=O)nc(C#C)n1 + hydrogen atom ([H])	560.8
C-H	[C]#Cc1nc(C#C)cc(OC(C)=O)n1 + hydrogen atom ([H])	560.8

**C#Cc1cc(S)nc(C(C)C)n1**

bond	radicals formed	bond dissociation enthalpy (kJ/mol)
C-C	C#Cc1cc(S)nc([CH]C)n1 + methyl radical ([CH3])	326.4
C-S	C#Cc1c[c]nc(C(C)C)n1 + sulfanyl radical ([SH])	356.4
C-H	C#Cc1cc(S)nc([C](C)C)n1 + hydrogen atom ([H])	359.1
S-H	C#Cc1cc([S])nc(C(C)C)n1 + hydrogen atom ([H])	373.3
C-C	C#Cc1cc(S)n[c]n1 + isopropyl radical (C[CH]C)	423.1
C-H	C#Cc1cc(S)nc(C([CH2])C)n1 + hydrogen atom ([H])	428.7
C-H	C#Cc1[c]c(S)nc(C(C)C)n1 + hydrogen atom ([H])	483.8
C-C	[C]#C + CC(C)c1n[c]cc(S)n1	553.0
C-H	[C]#Cc1cc(S)nc(C(C)C)n1 + hydrogen atom ([H])	559.8